**Enthalpies of isomers (computed, gas phase, 298.15 K, ±0.9 kJ/mol)**

C9H12O3

isomer	ΔH relative to the lowest isomer listed (kJ/mol)
COC(=O)/C=C/[C@H](C=O)C1CC1	0.3
COC(=O)/C=C\[C@H](C=O)C1CC1	0.0

C4H9NOS

isomer	ΔH relative to the lowest isomer listed (kJ/mol)
CS[N@]1C[C@@H]1CO	7.2
CS[N@]1C[C@H]1CO	0.0

C6H10O4

isomer	ΔH relative to the lowest isomer listed (kJ/mol)
O=C1OC[C@H](CO)[C@H]1CO	1.8
O=C1OC[C@H](CO)[C@@H]1CO	0.0

C12H13NO3

isomer	ΔH relative to the lowest isomer listed (kJ/mol)
C=C(CO/C=C/C)c1ccc([N+](=O)[O-])cc1	0.8
C=C(CO/C=C\C)c1ccc([N+](=O)[O-])cc1	0.0

C8H13NO3

isomer	ΔH relative to the lowest isomer listed (kJ/mol)
C=C(C)/C=N\OC(=O)CCCO	17.9
C=C(C)/C=N/OC(=O)CCCO	0.0

C8H9ClO

isomer	ΔH relative to the lowest isomer listed (kJ/mol)
C#C[C@H]1CC[C@@H](CCl)C1=O	1.6
C#C[C@H]1CC[C@H](CCl)C1=O	0.0

C9H14O2S

isomer	ΔH relative to the lowest isomer listed (kJ/mol)
CC[C@@H]1C=C[C@@H](S(C)(=O)=O)C=C1	0.2
CC[C@@H]1C=C[C@H](S(C)(=O)=O)C=C1	0.0

C20H28FNO2

isomer	ΔH relative to the lowest isomer listed (kJ/mol)
C#C[C@H]1C[C@H]2CC[C@@H](C#N)C[C@]2([C@H](O)[C@@H]2CCCCOC2)[C@@H](F)C1	9.2
C#C[C@H]1C[C@H]2CC[C@H](C#N)C[C@@]2([C@H](O)[C@@H]2CCCCOC2)[C@@H](F)C1	7.5
C#C[C@H]1C[C@H]2CC[C@H](C#N)C[C@@]2([C@@H](O)[C@@H]2CCCCOC2)[C@@H](F)C1	3.9
C#C[C@H]1C[C@H]2CC[C@H](C#N)C[C@]2([C@H](O)[C@H]2CCCCOC2)[C@@H](F)C1	0.0